## Conformers (computed, gas phase, atoms numbered as in the SMILES, hydrogens last, machine-learned potential, ±0.4 kJ/mol)

### C=Cc1nc(SC)nn1C(=O)OCC[C@H]1Cc2ccoc2S1

conformer,shape,relative energy (kJ/mol)
1,C1-C2-C3-N4 1°; N4-C5-S6-C7 179°; N8-N9-C10-O11 -175°; N9-C10-O12-C13 -177°; C10-O12-C13-C14 -178°,0.00
2,C1-C2-C3-N4 1°; N4-C5-S6-C7 180°; N8-N9-C10-O11 -177°; N9-C10-O12-C13 -178°; C10-O12-C13-C14 83°,2.93
3,C1-C2-C3-N4 9°; N4-C5-S6-C7 -179°; N8-N9-C10-O11 -10°; N9-C10-O12-C13 -179°; C10-O12-C13-C14 74°,6.08
4,C1-C2-C3-N4 1°; N4-C5-S6-C7 0°; N8-N9-C10-O11 -177°; N9-C10-O12-C13 -177°; C10-O12-C13-C14 82°,7.39
5,C1-C2-C3-N4 1°; N4-C5-S6-C7 -1°; N8-N9-C10-O11 177°; N9-C10-O12-C13 179°; C10-O12-C13-C14 -82°,10.44

### C=Cc1nc(Sc2csc(OC(F)(F)F)n2)n[nH]1

conformer,shape,relative energy (kJ/mol)
1,C1-C2-C3-N4 -1°; N4-C5-S6-C7 26°; C5-S6-C7-C8 -119°; S9-C10-O11-C12 179°; C10-O11-C12-F13 -61°,0.00
2,C1-C2-C3-N4 -3°; N4-C5-S6-C7 29°; C5-S6-C7-C8 -124°; S9-C10-O11-C12 177°; C10-O11-C12-F13 62°,0.02
3,C1-C2-C3-N4 0°; N4-C5-S6-C7 -30°; C5-S6-C7-C8 122°; S9-C10-O11-C12 180°; C10-O11-C12-F13 -62°,0.02
4,C1-C2-C3-N4 2°; N4-C5-S6-C7 -26°; C5-S6-C7-C8 118°; S9-C10-O11-C12 -180°; C10-O11-C12-F13 -180°,0.03
5,C1-C2-C3-N4 -1°; N4-C5-S6-C7 171°; C5-S6-C7-C8 109°; S9-C10-O11-C12 -180°; C10-O11-C12-F13 61°,0.59

### C=Cc1nc2c(C(=O)N[C@H]3CO3)cccc2s1

conformer,shape,relative energy (kJ/mol)
1,C1-C2-C3-N4 -179°; C5-C6-C7-O8 179°; C6-C7-N9-C10 176°; C7-N9-C10-C11 172°; hydrogen bond N9-H···N4 1.94 Å,0.00
2,C1-C2-C3-N4 -180°; C5-C6-C7-O8 178°; C6-C7-N9-C10 176°; C7-N9-C10-C11 164°; hydrogen bond N9-H···N4 1.94 Å,0.21
3,C1-C2-C3-N4 -8°; C5-C6-C7-O8 177°; C6-C7-N9-C10 176°; C7-N9-C10-C11 166°; hydrogen bond N9-H···N4 1.93 Å,2.87
4,C1-C2-C3-N4 3°; C5-C6-C7-O8 179°; C6-C7-N9-C10 -180°; C7-N9-C10-C11 62°; hydrogen bond N9-H···N4 1.94 Å,8.57

### C=Cc1nc2c([C@H](C)CNN)ccc(NC(C)=O)c2[nH]1

conformer,shape,relative energy (kJ/mol)
1,C1-C2-C3-N4 1°; C5-C6-C7-C8 -132°; C6-C7-C9-N10 -53°; C7-C9-N10-N11 -57°; C9-N10-N11-H31 -77°; hydrogen bond N20-H···O18 1.85 Å,0.00
2,C1-C2-C3-N4 1°; C5-C6-C7-C8 -164°; C6-C7-C9-N10 -158°; C7-C9-N10-N11 76°; C9-N10-N11-H31 -97°; hydrogen bond N20-H···O18 1.87 Å,1.03
3,C1-C2-C3-N4 -179°; C5-C6-C7-C8 -149°; C6-C7-C9-N10 -55°; C7-C9-N10-N11 89°; C9-N10-N11-H31 152°; hydrogen bond N20-H···O18 1.83 Å,3.84
4,C1-C2-C3-N4 2°; C5-C6-C7-C8 -144°; C6-C7-C9-N10 -52°; C7-C9-N10-N11 -166°; C9-N10-N11-H31 -84°; hydrogen bond N20-H···O18 1.87 Å,6.80
5,C1-C2-C3-N4 2°; C5-C6-C7-C8 -162°; C6-C7-C9-N10 -176°; C7-C9-N10-N11 70°; C9-N10-N11-H31 77°; hydrogen bond N20-H···O18 1.85 Å,10.59

### C=Cc1nc2nc([C@H](C)NC)c(NO)c(F)c2nc1C(F)(F)F

conformer,shape,relative energy (kJ/mol)
1,C1-C2-C3-N4 1°; N6-C7-C8-C9 -86°; C7-C8-N10-C11 -65°; C7-C12-N13-O14 -54°; C12-N13-O14-H36 88°; hydrogen bond O14-H···N10 1.81 Å,0.00
2,C1-C2-C3-N4 0°; N6-C7-C8-C9 -101°; C7-C8-N10-C11 -68°; C7-C12-N13-O14 -117°; C12-N13-O14-H36 -112°; hydrogen bond N13-H···N10 2.02 Å,4.59
3,C1-C2-C3-N4 3°; N6-C7-C8-C9 -104°; C7-C8-N10-C11 -172°; C7-C12-N13-O14 136°; C12-N13-O14-H36 110°; hydrogen bond N13-H···N10 1.98 Å,9.48
4,C1-C2-C3-N4 -2°; N6-C7-C8-C9 78°; C7-C8-N10-C11 -64°; C7-C12-N13-O14 68°; C12-N13-O14-H36 -129°,10.08

### C=Cc1nc[nH]c1C#Cc1ccccn1

conformer,shape,relative energy (kJ/mol)
1,C1-C2-C3-N4 0°,0.00
2,C1-C2-C3-N4 0°,0.01
3,C1-C2-C3-N4 0°,2.18
4,C1-C2-C3-N4 -178°,3.61
5,C1-C2-C3-N4 179°,4.91